# Computed deprotonation enthalpies of CC(C)c1ccc(S)o1 (gas phase, 298.15 K, machine-learned potential, ±0.5 kcal/mol)

{"ion_formed": "CC(C)c1ccc([S-])o1", "atom": "S", "deprotonation_enthalpy_kcal_per_mol": 337.6}